Distorted molecules: calculated positions (Å) and forces (eV/Å, ±0.009); atoms in the order of the SMILES, hydrogens last

## CN(C)[C@@H](Cl)CCc1ccccc1

Energy above the relaxed shape: 5.276 eV

C1: at (-2.354, 1.789, 1.011); force (2.884, -1.294, 8.677)
N2: at (-1.223, 0.691, 1.254); force (-4.436, 4.941, -7.399)
C3: at (-0.973, 0.427, 2.505); force (-2.123, 2.910, 7.949)
C4: at (-1.399, -0.328, 0.334); force (1.184, -2.697, 7.126)
Cl5: at (-3.069, -1.344, 0.851); force (0.581, 0.185, -0.420)
C6: at (-1.473, -0.092, -1.034); force (-1.294, 4.602, -1.257)
C7: at (-0.242, 0.685, -1.470); force (-1.493, 3.611, -3.704)
C8: at (0.942, -0.065, -1.343); force (7.178, -2.576, 4.478)
C9: at (1.924, 0.213, -0.052); force (-7.079, -0.098, -7.399)
C10: at (2.978, -0.451, 0.116); force (6.855, -4.531, 2.847)
C11: at (3.343, -1.576, -0.672); force (-0.462, -0.223, -1.727)
C12: at (2.549, -1.852, -1.804); force (3.265, -3.342, 0.900)
C13: at (1.408, -1.204, -2.055); force (-1.625, 4.893, 2.880)
H14: at (-3.252, 1.418, 1.470); force (-0.761, -0.554, -0.853)
H15: at (-2.323, 2.174, 0.120); force (-0.182, 1.697, -4.904)
H16: at (-2.117, 2.615, 1.801); force (0.046, -1.066, -1.624)
H17: at (-0.280, -0.242, 2.685); force (4.015, -3.418, 0.107)
H18: at (-0.620, 1.348, 3.152); force (-0.605, -1.324, -1.573)
H19: at (-1.773, -0.010, 3.191); force (-0.172, 0.584, -1.119)
H20: at (-0.636, -0.955, 0.851); force (-0.432, -1.179, -2.001)
H21: at (-2.387, 0.571, -1.156); force (0.912, -0.903, -0.393)
H22: at (-1.589, -0.935, -1.598); force (-0.289, -2.210, -1.317)
H23: at (-0.085, 1.786, -1.084); force (-0.691, -2.288, -0.154)
H24: at (-0.394, 0.892, -2.631); force (0.166, -0.399, 2.018)
H25: at (1.648, 1.007, 0.445); force (-1.297, 3.912, 2.911)
H26: at (3.635, -0.301, 1.037); force (-0.900, 0.164, -1.306)
H27: at (4.229, -2.210, -0.505); force (-0.536, 0.679, 0.175)
H28: at (2.798, -2.773, -2.445); force (-0.261, 1.595, 1.012)
H29: at (0.787, -1.394, -2.792); force (-2.444, -1.669, -3.929)

## CC#CC(=O)CCC(=O)c1ccc(Cl)cc1

Energy above the relaxed shape: 1.232 eV

C1: at (-2.929, 4.839, 2.344); force (2.238, 2.534, 0.355)
C2: at (-2.346, 3.581, 2.007); force (1.204, -3.870, -0.794)
C3: at (-1.924, 2.440, 1.735); force (-1.279, 3.469, 0.715)
C4: at (-1.333, 1.176, 1.445); force (0.106, -1.982, -0.170)
O5: at (-2.023, 0.186, 1.138); force (1.499, 1.778, 0.511)
C6: at (0.248, 1.119, 1.638); force (-2.824, 0.308, -3.638)
C7: at (0.723, -0.142, 1.054); force (0.628, -1.770, -1.498)
C8: at (0.712, -0.175, -0.494); force (-2.360, 0.932, 1.407)
O9: at (0.299, 0.817, -1.081); force (0.754, -0.460, -0.135)
C10: at (0.957, -1.443, -1.184); force (0.439, 0.376, -3.544)
C11: at (0.843, -1.433, -2.640); force (-0.660, 0.588, 0.522)
C12: at (1.150, -2.580, -3.372); force (-0.259, 1.690, 3.937)
C13: at (1.564, -3.688, -2.666); force (0.442, -0.883, -2.206)
Cl14: at (1.931, -5.086, -3.599); force (0.091, -0.549, -0.257)
C15: at (1.756, -3.733, -1.345); force (-1.050, 1.812, 0.815)
C16: at (1.416, -2.602, -0.627); force (0.498, 0.271, 3.095)
H17: at (-2.166, 5.485, 2.958); force (-1.442, -1.194, -1.033)
H18: at (-3.827, 4.774, 2.885); force (-1.061, -0.342, 0.820)
H19: at (-3.150, 5.426, 1.448); force (0.108, -0.139, -0.014)
H20: at (0.411, 1.141, 2.633); force (0.692, 0.437, 3.288)
H21: at (0.627, 1.988, 1.101); force (0.166, 0.021, 0.325)
H22: at (0.185, -1.015, 1.451); force (-0.136, 0.294, -0.290)
H23: at (1.743, -0.374, 1.254); force (1.100, 0.128, 0.760)
H24: at (0.423, -0.524, -3.160); force (0.727, -1.093, 0.792)
H25: at (1.051, -2.606, -4.366); force (-0.336, -0.120, -3.501)
H26: at (1.997, -4.600, -0.863); force (0.850, -1.996, 1.058)
H27: at (1.550, -2.601, 0.493); force (-0.137, -0.241, -1.318)